Reaction energies, computed (isolated molecules, 298.15 K, ±0.04 eV)

reaction: type, heat of reaction (eV), Gibbs energy of reaction (eV)
- CC=O + Cc1ccc2ccc(S(C)(=O)=O)cc2n1 → CC(=O)c1ccc2ccc(S(C)(=O)=O)cc2n1 + C: reverse of the exchange of groups with methane, -0.384, -0.264
- CC(O)(C#N)c1ccc2ccc(S(C)(=O)=O)cc2n1 → CC(=O)c1ccc2ccc(S(C)(=O)=O)cc2n1 + C#N: reverse of the addition of hydrogen cyanide to the carbonyl group, 0.435, -0.081
- CC(=O)c1ccc2cc([N+](=O)[O-])c(S(C)(=O)=O)cc2n1 + O → CC(=O)c1ccc2ccc(S(C)(=O)=O)cc2n1 + O[N+](=O)[O-]: reverse of the nitration of the aromatic ring with nitric acid, 0.962, 0.886
- CC(=O)c1cc(Cl)c2ccc(S(C)(=O)=O)cc2n1 + Cl → CC(=O)c1ccc2ccc(S(C)(=O)=O)cc2n1 + ClCl: reverse of the chlorination of the aromatic ring, 1.239, 1.216